## Conformers of C#CCCC(=N)C#CC (calculated, gas phase, atoms numbered as in the SMILES, hydrogens last, ±0.4 kJ/mol)

conformer,shape,energy above the lowest (kJ/mol)
1,C2-C3-C4-C5 177°; C3-C4-C5-N6 115°,0.0
2,C2-C3-C4-C5 61°; C3-C4-C5-N6 -127°,1.2
3,C2-C3-C4-C5 -66°; C3-C4-C5-N6 -85°,4.9
4,C2-C3-C4-C5 179°; C3-C4-C5-N6 117°,7.6
5,C2-C3-C4-C5 -68°; C3-C4-C5-N6 -90°,16.0